**Electron affinities of radicals (computed, gas phase, 298.15 K, from a machine-learned potential, ±0.5 kcal/mol)**

{"radical": "C=CC(Cc1ccccc1)NC=C[CH]C(C)=O", "anion": "C=CC(Cc1ccccc1)NC=C[CH-]C(C)=O", "electron_affinity_kcal_per_mol": 33.4}
{"radical": "C=CC(Cc1ccccc1)[N]C=CCC(C)=O", "anion": "C=CC(Cc1ccccc1)[N-]C=CCC(C)=O", "electron_affinity_kcal_per_mol": 43.8}
{"radical": "[CH2]C(=O)CC=CNC(C=C)Cc1ccccc1", "anion": "C=CC(Cc1ccccc1)NC=CCC([CH2-])=O", "electron_affinity_kcal_per_mol": 52.8}
{"radical": "[CH2]C(=O)Oc1cccc(CCF)c1", "anion": "[CH2-]C(=O)Oc1cccc(CCF)c1", "electron_affinity_kcal_per_mol": 53.3}
{"radical": "[CH2]C(=O)OC(=S)CCO", "anion": "[CH2-]C(=O)OC(=S)CCO", "electron_affinity_kcal_per_mol": 70.4}
{"radical": "[O]B(O)C(=O)CC(=O)O", "anion": "O=C(O)CC(=O)B([O-])O", "electron_affinity_kcal_per_mol": 80.2}
{"radical": "O=C(O)[CH]C(=O)B(O)O", "anion": "O=C(O)[CH-]C(=O)B(O)O", "electron_affinity_kcal_per_mol": 83.1}
{"radical": "[O]C(=O)CC(=O)B(O)O", "anion": "O=C([O-])CC(=O)B(O)O", "electron_affinity_kcal_per_mol": 103.7}